**Conformers of C=CO[C@@H]([SiH3])/C=C/CF (computed, isolated molecules, atoms numbered as in the SMILES, hydrogens last, ±0.1 kcal/mol)**

conformer: shape, energy above the lowest (kcal/mol)
1: C1-C2-O3-C4 176°; C2-O3-C4-Si5 163°; O3-C4-C6-C7 -11°; C6-C7-C8-F9 0°, 0.00
2: C1-C2-O3-C4 0°; C2-O3-C4-Si5 165°; O3-C4-C6-C7 145°; C6-C7-C8-F9 0°, 0.01
3: C1-C2-O3-C4 0°; C2-O3-C4-Si5 83°; O3-C4-C6-C7 -8°; C6-C7-C8-F9 121°, 0.46
4: C1-C2-O3-C4 -1°; C2-O3-C4-Si5 84°; O3-C4-C6-C7 139°; C6-C7-C8-F9 -120°, 0.88
5: C1-C2-O3-C4 -172°; C2-O3-C4-Si5 171°; O3-C4-C6-C7 135°; C6-C7-C8-F9 123°, 0.98